Calculated positions (Å), relaxed molecules. Atoms in the order of the SMILES, hydrogens last

**COC(Br)(C[S@](C)=O)OC**

Bonds of each atom but hydrogen, with their lengths:
C1: O2 1.429, H11 1.084, H12 1.088, H13 1.087
O2: C1 1.429, C3 1.352
C3: O2 1.352, Br4 2.099, C5 1.518, O9 1.350
Br4: C3 2.099
C5: C3 1.518, S6 1.827, H14 1.088, H15 1.089
S6: C5 1.827, C7 1.793, O8 1.483
C7: S6 1.793, H16 1.086, H17 1.086, H18 1.087
O8: S6 1.483
O9: C3 1.350, C10 1.433
C10: O9 1.433, H19 1.088, H20 1.083, H21 1.087

Angles: C1–O2–C3 116°, O2–C3–Br4 107°, O2–C3–C5 109°, O2–C3–O9 110°, Br4–C3–C5 103°, Br4–C3–O9 108°, C5–C3–O9 118°, C3–C5–S6 119°, C5–S6–C7 101°, C5–S6–O8 108°, C7–S6–O8 107°, C3–O9–C10 118°

atom x y z
C1 1.736 1.100 1.473
O2 0.999 1.122 0.249
C3 0.752 -0.080 -0.318
Br4 2.562 -0.763 -1.133
C5 -0.122 0.124 -1.542
S6 -1.912 0.411 -1.312
C7 -1.898 1.480 0.127
O8 -2.528 -0.868 -0.883
O9 0.343 -0.966 0.615
C10 0.028 -2.297 0.187
H11 1.952 2.138 1.698
H12 2.661 0.543 1.336
H13 1.146 0.653 2.269
H14 -0.097 -0.750 -2.189
H15 0.271 0.974 -2.097
H16 -1.501 0.929 0.975
H17 -2.938 1.745 0.294
H18 -1.302 2.366 -0.079
H19 0.898 -2.738 -0.296
H20 -0.210 -2.836 1.096
H21 -0.839 -2.287 -0.469

**C[S@](=O)[C@H]1COC(=O)[C@@H]1C(N)=O**

Bonds of each atom but hydrogen, with their lengths:
C1: S2 1.798, H13 1.088, H14 1.088, H15 1.088
S2: C1 1.798, O3 1.485, C4 1.819
O3: S2 1.485
C4: S2 1.819, C5 1.527, C9 1.518, H16 1.090
C5: C4 1.527, O6 1.440, H17 1.090, H18 1.085
O6: C5 1.440, C7 1.341
C7: O6 1.341, O8 1.200, C9 1.521
O8: C7 1.200
C9: C4 1.518, C7 1.521, C10 1.526, H19 1.096
C10: C9 1.526, N11 1.349, O12 1.217
N11: C10 1.349, H20 1.008, H21 1.003
O12: C10 1.217

Angles: C1–S2–O3 107°, C1–S2–C4 96°, O3–S2–C4 105°, S2–C4–C5 112°, S2–C4–C9 110°, C5–C4–C9 103°, C4–C5–O6 106°, C5–O6–C7 111°, O6–C7–O8 123°, O6–C7–C9 110°, O8–C7–C9 127°, C4–C9–C7 104°, C4–C9–C10 113°, C7–C9–C10 115°, C9–C10–N11 115°, C9–C10–O12 121°, N11–C10–O12 125°

atom x y z
C1 -2.688 0.766 -1.346
S2 -1.002 0.249 -1.695
O3 -1.065 -1.171 -2.124
C4 -0.438 0.207 0.034
C5 -1.171 -0.851 0.856
O6 -0.183 -1.460 1.708
C7 1.060 -1.176 1.294
O8 2.041 -1.619 1.825
C9 1.008 -0.251 0.088
C10 2.007 0.902 0.125
N11 3.266 0.548 0.455
O12 1.663 2.028 -0.182
H13 -2.670 1.748 -0.878
H14 -3.199 0.819 -2.305
H15 -3.175 0.028 -0.712
H16 -0.529 1.217 0.433
H17 -1.585 -1.625 0.210
H18 -1.940 -0.438 1.501
H19 1.250 -0.879 -0.777
H20 3.412 -0.330 0.929
H21 3.937 1.286 0.562

**N#CCC[C@H](N)[C@H]1CO1**

Bonds of each atom but hydrogen, with their lengths:
N1: C2 1.156
C2: N1 1.156, C3 1.463
C3: C2 1.463, C4 1.530, H10 1.090, H11 1.089
C4: C3 1.530, C5 1.524, H12 1.091, H13 1.091
C5: C4 1.524, N6 1.459, C7 1.508, H14 1.098
N6: C5 1.459, H15 1.014, H16 1.011
C7: C5 1.508, C8 1.461, O9 1.427, H17 1.085
C8: C7 1.461, O9 1.438, H18 1.082, H19 1.081
O9: C7 1.427, C8 1.438

Angles: N1–C2–C3 178°, C2–C3–C4 112°, C3–C4–C5 113°, C4–C5–N6 110°, C4–C5–C7 109°, N6–C5–C7 110°, C5–C7–C8 122°, C5–C7–O9 116°, C8–C7–O9 60°, C7–C8–O9 59°, C7–O9–C8 61°

atom x y z
N1 0.698 -1.809 -3.176
C2 0.520 -0.755 -2.735
C3 0.294 0.558 -2.131
C4 0.700 0.589 -0.656
C5 -0.023 -0.455 0.187
N6 -1.467 -0.266 0.103
C7 0.425 -0.317 1.620
C8 -0.256 0.558 2.571
O9 -0.439 -0.868 2.613
H10 -0.762 0.807 -2.234
H11 0.856 1.299 -2.698
H12 0.462 1.579 -0.264
H13 1.778 0.441 -0.575
H14 0.286 -1.452 -0.154
H15 -1.898 -0.799 0.850
H16 -1.820 -0.657 -0.760
H17 1.476 -0.530 1.787
H18 0.296 0.964 3.408
H19 -1.124 1.112 2.242

**C#C/C=N\OC(=O)Cc1ccc(C#N)cc1**

Bonds of each atom but hydrogen, with their lengths:
C1: C2 1.207, H17 1.062
C2: C1 1.207, C3 1.425
C3: C2 1.425, N4 1.283, H18 1.081
N4: C3 1.283, O5 1.403
O5: N4 1.403, C6 1.375
C6: O5 1.375, O7 1.190, C8 1.511
O7: C6 1.190
C8: C6 1.511, C9 1.509, H19 1.090, H20 1.086
C9: C8 1.509, C10 1.396, C16 1.394
C10: C9 1.396, C11 1.388, H21 1.080
C11: C10 1.388, C12 1.396, H22 1.080
C12: C11 1.396, C13 1.434, C15 1.395
C13: C12 1.434, N14 1.159
N14: C13 1.159
C15: C12 1.395, C16 1.387, H23 1.081
C16: C9 1.394, C15 1.387, H24 1.081

Angles: C1–C2–C3 177°, C2–C3–N4 127°, C3–N4–O5 109°, N4–O5–C6 113°, O5–C6–O7 125°, O5–C6–C8 108°, O7–C6–C8 127°, C6–C8–C9 110°, C8–C9–C10 121°, C8–C9–C16 120°, C10–C9–C16 119°, C9–C10–C11 120°, C10–C11–C12 120°, C11–C12–C13 120°, C11–C12–C15 120°, C13–C12–C15 120°, C12–C13–N14 180°, C12–C15–C16 120°, C9–C16–C15 121°

atom x y z
C1 3.718 -1.524 -0.779
C2 3.392 -1.515 0.383
C3 3.071 -1.498 1.771
N4 1.895 -1.528 2.284
O5 0.940 -1.595 1.259
C6 -0.350 -1.530 1.731
O7 -0.661 -1.458 2.877
C8 -1.281 -1.530 0.541
C9 -1.288 -0.176 -0.124
C10 -0.296 0.167 -1.044
C11 -0.290 1.421 -1.638
C12 -1.281 2.347 -1.309
C13 -1.280 3.642 -1.925
N14 -1.277 4.687 -2.427
C15 -2.272 2.016 -0.385
C16 -2.269 0.759 0.202
H17 4.003 -1.535 -1.802
H18 3.870 -1.452 2.497
H19 -0.954 -2.293 -0.165
H20 -2.271 -1.781 0.910
H21 0.478 -0.547 -1.286
H22 0.475 1.687 -2.352
H23 -3.035 2.739 -0.134
H24 -3.035 0.500 0.920

**CS(=O)(=O)[C@H](C=O)C[N+](=O)[O-]**

Bonds of each atom but hydrogen, with their lengths:
C1: S2 1.764, H12 1.088, H13 1.086, H14 1.086
S2: C1 1.764, O3 1.432, O4 1.431, C5 1.799
O3: S2 1.432
O4: S2 1.431
C5: S2 1.799, C6 1.520, C8 1.509, H15 1.091
C6: C5 1.520, O7 1.205, H16 1.096
O7: C6 1.205
C8: C5 1.509, N9 1.503, H17 1.087, H18 1.086
N9: C8 1.503, O10 1.215, O11 1.221
O10: N9 1.215
O11: N9 1.221

Angles: C1–S2–O3 108°, C1–S2–O4 108°, C1–S2–C5 105°, O3–S2–O4 121°, O3–S2–C5 106°, O4–S2–C5 107°, S2–C5–C6 109°, S2–C5–C8 111°, C6–C5–C8 113°, C5–C6–O7 121°, C5–C8–N9 111°, C8–N9–O10 116°, C8–N9–O11 118°, O10–N9–O11 126°

atom x y z
C1 2.216 -0.205 -0.171
S2 1.161 1.171 0.151
O3 1.503 1.716 1.430
O4 1.128 1.998 -1.016
C5 -0.480 0.461 0.347
C6 -0.488 -0.416 1.588
O7 -0.290 -1.603 1.521
C8 -0.913 -0.276 -0.896
N9 -2.382 -0.588 -0.846
O10 -2.832 -1.172 -1.812
O11 -3.011 -0.244 0.142
H12 3.222 0.210 -0.183
H13 2.117 -0.940 0.623
H14 1.974 -0.628 -1.142
H15 -1.090 1.350 0.515
H16 -0.646 0.098 2.543
H17 -0.760 0.312 -1.797
H18 -0.425 -1.241 -0.992

**COC[C@H]1N[C@H]1c1ccc(Cl)cc1**

Bonds of each atom but hydrogen, with their lengths:
C1: O2 1.410, H14 1.094, H15 1.086, H16 1.094
O2: C1 1.410, C3 1.410
C3: O2 1.410, C4 1.496, H17 1.097, H18 1.098
C4: C3 1.496, N5 1.473, C6 1.481, H19 1.081
N5: C4 1.473, C6 1.475, H20 1.017
C6: C4 1.481, N5 1.475, C7 1.490, H21 1.084
C7: C6 1.490, C8 1.396, C13 1.393
C8: C7 1.396, C9 1.389, H22 1.080
C9: C8 1.389, C10 1.389, H23 1.080
C10: C9 1.389, Cl11 1.731, C12 1.387
Cl11: C10 1.731
C12: C10 1.387, C13 1.391, H24 1.079
C13: C7 1.393, C12 1.391, H25 1.082

Angles: C1–O2–C3 111°, O2–C3–C4 108°, C3–C4–N5 119°, C3–C4–C6 121°, N5–C4–C6 60°, C4–N5–C6 60°, C4–C6–N5 60°, C4–C6–C7 122°, N5–C6–C7 120°, C6–C7–C8 120°, C6–C7–C13 121°, C8–C7–C13 119°, C7–C8–C9 121°, C8–C9–C10 119°, C9–C10–Cl11 119°, C9–C10–C12 121°, Cl11–C10–C12 119°, C10–C12–C13 119°, C7–C13–C12 121°

atom x y z
C1 -0.107 3.198 -0.674
O2 0.825 2.289 -0.133
C3 0.315 1.661 1.022
C4 1.357 0.723 1.544
N5 0.954 -0.343 2.478
C6 1.383 -0.693 1.111
C7 0.396 -1.226 0.130
C8 0.412 -0.793 -1.197
C9 -0.493 -1.302 -2.120
C10 -1.418 -2.253 -1.710
Cl11 -2.556 -2.882 -2.853
C12 -1.451 -2.703 -0.398
C13 -0.538 -2.185 0.515
H14 -0.382 3.962 0.059
H15 0.364 3.676 -1.528
H16 -1.014 2.683 -1.003
H17 0.071 2.415 1.781
H18 -0.605 1.110 0.785
H19 2.299 1.190 1.797
H20 -0.062 -0.373 2.510
H21 2.352 -1.178 1.093
H22 1.120 -0.035 -1.498
H23 -0.490 -0.964 -3.146
H24 -2.175 -3.445 -0.100
H25 -0.553 -2.536 1.538